Reaction energies (computed, isolated molecules, 298.15 K, ±2 to 5 kJ/mol)

reaction                                                                                                                               type                                                                reaction enthalpy (kJ/mol)  ΔG (kJ/mol)
CNCN(c1nc(C(C)(C)C)cc(OC)c1[N+](=O)[O-])C(N)C(C)(O)C#N -> CNCN(c1nc(C(C)(C)C)cc(OC)c1[N+](=O)[O-])C(N)C(C)=O + C#N (hydrogen cyanide)  reverse of the addition of hydrogen cyanide to the carbonyl group   46.8                        -4.0
CC (ethane) + CNCN(c1nc(C(C)(C)C)cc(OC)c1[N+](=O)[O-])C(N)C=O -> CNCN(c1nc(C(C)(C)C)cc(OC)c1[N+](=O)[O-])C(N)C(C)=O + C (methane)      reverse of the exchange of groups with methane                      -48.7                       -42.7
O=C(O)c1ccc2cc(C(=O)O)ccc2c1 + OC1CCOC1 -> O=C(O)c1ccc2cc(C(=O)OC3CCOC3)ccc2c1 + O (water)                                             reverse of the hydrolysis of the C(=O)-O bond                       -17.7                       -9.3
O=C(O)c1ccc2cc(C(=O)OC3CCOC3)c(Cl)cc2c1 + Cl (hydrogen chloride) -> O=C(O)c1ccc2cc(C(=O)OC3CCOC3)ccc2c1 + ClCl (chlorine)              reverse of the chlorination of the aromatic ring                    100.8                       96.8
CC(C)(Cl)c1cccs1 -> C=C(C)c1cccs1 (2-isopropenylthiophene) + Cl (hydrogen chloride)                                                    reverse of the addition of hydrogen chloride to the C=C bond        57.0                        10.0
CC(CO)c1cccs1 -> C=C(C)c1cccs1 (2-isopropenylthiophene) + O (water)                                                                    reverse of the addition of water to the C=C bond                    24.3                        -23.3
NC1CCC2SCC2(N)CC1 + 2 O (water) -> NC12CCC([N+](=O)[O-])CCC1SC2 + 3 [H][H] (hydrogen)                                                  reverse of the reduction of the nitro group with hydrogen           425.7                       412.1
NC12CCC([N+](=O)[O-])CCC1S(=O)C2 + O (water) -> NC12CCC([N+](=O)[O-])CCC1SC2 + OO (hydrogen peroxide)                                  reverse of the oxidation of the sulfur atom with hydrogen peroxide  218.0                       213.8
CCC(Cl)CC(=O)CC(F)(F)F -> CCC=CC(=O)CC(F)(F)F + Cl (hydrogen chloride)                                                                 reverse of the addition of hydrogen chloride to the C=C bond        57.6                        11.9
O=C(C=CCCCl)CC(F)(F)F + Cl (hydrogen chloride) -> CCC=CC(=O)CC(F)(F)F + ClCl (chlorine)                                                reverse of the chlorination of a saturated carbon                   115.4                       113.1
CCCCC(C)CO -> C=CCCC(C)CO + [H][H] (hydrogen)                                                                                          reverse of the hydrogenation of the C=C bond                        124.7                       90.6
CC(CO)CCCCCl -> C=CCCC(C)CO + Cl (hydrogen chloride)                                                                                   reverse of the addition of hydrogen chloride to the C=C bond        61.3                        17.5
Nc1ccc2c(Cl)n[nH]c2c1 + Cl (hydrogen chloride) -> Nc1ccc2cn[nH]c2c1 + ClCl (chlorine)                                                  reverse of the chlorination of the aromatic ring                    118.7                       117.2
Nc1cc2[nH]ncc2cc1Cl + Cl (hydrogen chloride) -> Nc1ccc2cn[nH]c2c1 + ClCl (chlorine)                                                    reverse of the chlorination of the aromatic ring                    124.1                       121.4
C=CCC=Cc1cccc(Oc2cccc(Cl)c2)c1 + Cl (hydrogen chloride) -> C=CCC=Cc1cccc(Oc2ccccc2)c1 + ClCl (chlorine)                                reverse of the chlorination of the aromatic ring                    122.1                       122.7
BrCC(Br)CC=Cc1cccc(Oc2ccccc2)c1 -> C=CCC=Cc1cccc(Oc2ccccc2)c1 + BrBr (bromine)                                                         reverse of the addition of bromine to the C=C bond                  127.6                       77.8